## Calculated isomers (gas phase, 298.15 K, ±1 kJ/mol)

### C15H20F5NO2S

| isomer | relative enthalpy (kJ/mol) |
| --- | --- |
| C/C(=C/[C@H]1C[C@@H](N)CC[C@@H]1O[C@]12C[C@H]1S[C@H](C(F)F)O2)C(F)(F)F | 0.0 |
| C/C(=C/[C@H]1C[C@H](N)CC[C@H]1O[C@]12C[C@H]1S[C@@H](C(F)F)O2)C(F)(F)F | 1.7 |
| C/C(=C/[C@H]1C[C@@H](N)CC[C@H]1O[C@@]12C[C@@H]1S[C@H](C(F)F)O2)C(F)(F)F | 3.2 |

### C2H5BrOSi

| isomer | relative enthalpy (kJ/mol) |
| --- | --- |
| O=CC[SiH2]Br | 0.0 |
| O=C(Br)C[SiH3] | 94.3 |
| O=C[SiH2]CBr | 164.7 |

### C7H9F3O3

| isomer | relative enthalpy (kJ/mol) |
| --- | --- |
| O=C(O)C[C@H]1CC[C@@H]1OC(F)(F)F | 0.0 |
| O=C(O)C[C@H]1CC[C@H]1OC(F)(F)F | 5.1 |